Calculated electron affinities of radicals (gas phase, 298.15 K, machine-learned potential, ±2 kJ/mol)

radical: anion; electron affinity (kJ/mol)
C(#CC1CCC[N]1)C1CCCCOC1: C(#CC1CCC[N-]1)C1CCCCOC1; 100.0
CN(C)CC(CC[S])Cc1ccccc1: CN(C)CC(CC[S-])Cc1ccccc1; 214.8
C#CCC(O)COC([CH2])=O: C#CCC(O)COC([CH2-])=O; 228.0
C=CC([CH]C(=O)O)SC=CCO: C=CC([CH-]C(=O)O)SC=CCO; 232.1
C#CCC([O])COC(C)=O: C#CCC([O-])COC(C)=O; 243.2
[CH2]C(=O)OC=O: [CH2-]C(=O)OC=O; 251.9
[C]#CCC(O)COC(C)=O: [C-]#CCC(O)COC(C)=O; 327.2
C=CC(CC([O])=O)SC=CCO: C=CC(CC(=O)[O-])SC=CCO; 397.5